Conformers of CS(=O)(=O)[C@@H]1CC[C@H](Cl)C[C@@H]1N, computed (gas phase, atoms numbered as in the SMILES, hydrogens last, from a machine-learned potential, ±0.1 kcal/mol):

conformer	shape	ΔE (kcal/mol)
1	C1-S2-C5-C6 52°; C10-C11-N12-H25 84°; S2 on C5 equatorial; Cl9 on C8 axial; N12 on C11 axial	0.00
2	C1-S2-C5-C6 -179°; C10-C11-N12-H25 -163°; S2 on C5 equatorial; Cl9 on C8 axial; N12 on C11 axial; hydrogen bond N12-H···O4 2.18 Å	1.13
3	C1-S2-C5-C6 -162°; C10-C11-N12-H25 43°; S2 on C5 axial; Cl9 on C8 equatorial; N12 on C11 equatorial	1.45
4	C1-S2-C5-C6 42°; C10-C11-N12-H25 -66°; S2 on C5 equatorial; Cl9 on C8 axial; N12 on C11 axial	1.53
5	C1-S2-C5-C6 -143°; C10-C11-N12-H25 175°; S2 on C5 axial; Cl9 on C8 equatorial; N12 on C11 equatorial	1.94